Bond dissociation enthalpies of COc1cccc(NCN)c1 (calculated, isolated molecules, 298.15 K, from a machine-learned potential, ±0.5 kcal/mol)

bond: radicals formed, bond dissociation enthalpy (kcal/mol)
C-O: methyl radical ([CH3]) + NCNc1cccc([O])c1, 63.9
C-N: COc1cccc([NH])c1 + [CH2]N, 68.6
C-N: [CH2]Nc1cccc(OC)c1 + amino radical ([NH2]), 80.0
N-H: COc1cccc([N]CN)c1 + hydrogen atom ([H]), 88.5
C-H: COc1cccc(N[CH]N)c1 + hydrogen atom ([H]), 90.6
C-H: [CH2]Oc1cccc(NCN)c1 + hydrogen atom ([H]), 97.5
C-N: COc1c[c]ccc1 + [NH]CN, 100.3
N-H: COc1cccc(NC[NH])c1 + hydrogen atom ([H]), 101.4
C-O: methoxy radical (C[O]) + NCNc1c[c]ccc1, 101.7
C-H: COc1c[c]cc(NCN)c1 + hydrogen atom ([H]), 112.2
C-H: COc1[c]c(NCN)ccc1 + hydrogen atom ([H]), 112.5
C-H: COc1cc[c]c(NCN)c1 + hydrogen atom ([H]), 113.0
C-H: COc1[c]ccc(NCN)c1 + hydrogen atom ([H]), 113.6